Calculated conformers (isolated molecules, atoms numbered as in the SMILES, hydrogens last, ±0.1 kcal/mol):

**CO[C@@H]1CO[C@@H](S)C1**

conformer,shape,energy above the lowest (kcal/mol)
1,C1-O2-C3-C4 -78°; O5-C6-S7-H16 -61°,0.00
2,C1-O2-C3-C4 -174°; O5-C6-S7-H16 -59°,0.07
3,C1-O2-C3-C4 -170°; O5-C6-S7-H16 65°,1.49

**CO[C@@H]1CO[C@H](S)C1**

conformer,shape,energy above the lowest (kcal/mol)
1,C1-O2-C3-C4 -74°; O5-C6-S7-H16 -84°,0.00
2,C1-O2-C3-C4 -171°; O5-C6-S7-H16 63°,0.38
3,C1-O2-C3-C4 -69°; O5-C6-S7-H16 64°,0.64
4,C1-O2-C3-C4 -174°; O5-C6-S7-H16 -71°,2.40
5,C1-O2-C3-C4 53°; O5-C6-S7-H16 66°,2.73

**C=C[C@@H](N/C=C/CC(C)=O)OC(F)(F)F**

conformer,shape,energy above the lowest (kcal/mol)
1,C1-C2-C3-N4 19°; C2-C3-N4-C5 -170°; C3-N4-C5-C6 -144°; C5-C6-C7-C8 -114°; C6-C7-C8-C9 82°,0.00
2,C1-C2-C3-N4 18°; C2-C3-N4-C5 -170°; C3-N4-C5-C6 -149°; C5-C6-C7-C8 124°; C6-C7-C8-C9 -174°,0.37
3,C1-C2-C3-N4 -122°; C2-C3-N4-C5 -171°; C3-N4-C5-C6 -149°; C5-C6-C7-C8 101°; C6-C7-C8-C9 65°,0.91
4,C1-C2-C3-N4 24°; C2-C3-N4-C5 -170°; C3-N4-C5-C6 12°; C5-C6-C7-C8 105°; C6-C7-C8-C9 58°,0.98

**C=C[C@@H](N/C=C\CC(C)=O)OC(F)(F)F**

conformer,shape,energy above the lowest (kcal/mol)
1,C1-C2-C3-N4 14°; C2-C3-N4-C5 -164°; C3-N4-C5-C6 -158°; C5-C6-C7-C8 -68°; C6-C7-C8-C9 -85°; hydrogen bond N4-H···O10 2.13 Å,0.00
2,C1-C2-C3-N4 16°; C2-C3-N4-C5 -170°; C3-N4-C5-C6 -167°; C5-C6-C7-C8 69°; C6-C7-C8-C9 87°; hydrogen bond N4-H···O10 2.03 Å,0.14
3,C1-C2-C3-N4 -120°; C2-C3-N4-C5 -170°; C3-N4-C5-C6 -167°; C5-C6-C7-C8 69°; C6-C7-C8-C9 86°; hydrogen bond N4-H···O10 2.05 Å,0.15
4,C1-C2-C3-N4 24°; C2-C3-N4-C5 63°; C3-N4-C5-C6 149°; C5-C6-C7-C8 68°; C6-C7-C8-C9 84°; hydrogen bond N4-H···O10 2.14 Å,1.03
5,C1-C2-C3-N4 -137°; C2-C3-N4-C5 -162°; C3-N4-C5-C6 -172°; C5-C6-C7-C8 67°; C6-C7-C8-C9 83°; hydrogen bond N4-H···O10 2.06 Å,2.44

**CC(=O)O[C@@H](C[SiH3])Cc1ccccc1**

conformer,shape,energy above the lowest (kcal/mol)
1,C1-C2-O4-C5 -180°; C2-O4-C5-C6 155°; O4-C5-C6-Si7 -53°; O4-C5-C8-C9 173°; C5-C8-C9-C10 101°,0.00
2,C1-C2-O4-C5 -176°; C2-O4-C5-C6 75°; O4-C5-C6-Si7 43°; O4-C5-C8-C9 178°; C5-C8-C9-C10 -72°,0.48
3,C1-C2-O4-C5 178°; C2-O4-C5-C6 98°; O4-C5-C6-Si7 -63°; O4-C5-C8-C9 62°; C5-C8-C9-C10 78°,0.50
4,C1-C2-O4-C5 177°; C2-O4-C5-C6 84°; O4-C5-C6-Si7 -176°; O4-C5-C8-C9 63°; C5-C8-C9-C10 -94°,0.56
5,C1-C2-O4-C5 179°; C2-O4-C5-C6 78°; O4-C5-C6-Si7 39°; O4-C5-C8-C9 62°; C5-C8-C9-C10 87°,0.68

**CC(=O)O[C@@H](C=O)/C=C/c1ccc(N)cc1**

conformer,shape,energy above the lowest (kcal/mol)
1,C1-C2-O4-C5 -174°; C2-O4-C5-C6 71°; O4-C5-C6-O7 10°; O4-C5-C8-C9 132°; C8-C9-C10-C11 -7°,0.00
2,C1-C2-O4-C5 -174°; C2-O4-C5-C6 70°; O4-C5-C6-O7 11°; O4-C5-C8-C9 131°; C8-C9-C10-C11 169°,0.03
3,C1-C2-O4-C5 174°; C2-O4-C5-C6 149°; O4-C5-C6-O7 143°; O4-C5-C8-C9 104°; C8-C9-C10-C11 169°,1.20
4,C1-C2-O4-C5 -176°; C2-O4-C5-C6 -58°; O4-C5-C6-O7 162°; O4-C5-C8-C9 106°; C8-C9-C10-C11 178°,1.65